Computed bond dissociation enthalpy by substituent (gas phase, 298.15 K, from a machine-learned potential, ±2 kJ/mol)

substituent	molecule	product	bond dissociation enthalpy (kJ/mol)
dimethylamino	CN(C)c1nc2ccc(C#N)cc2[nH]1	CN(C)c1nc2ccc(C#N)[c]c2[nH]1 + [H]	481
isopropyl	CC(C)c1nc2ccc(C#N)cc2[nH]1	CC(C)c1nc2ccc(C#N)[c]c2[nH]1 + [H]	481
cyclopropyl	N#Cc1ccc2nc(C3CC3)[nH]c2c1	N#Cc1[c]c2[nH]c(C3CC3)nc2cc1 + [H]	481
ethyl	CCc1nc2ccc(C#N)cc2[nH]1	CCc1nc2ccc(C#N)[c]c2[nH]1 + [H]	481
amino	N#Cc1ccc2nc(N)[nH]c2c1	N#Cc1[c]c2[nH]c(N)nc2cc1 + [H]	482
aminomethyl	N#Cc1ccc2nc(CN)[nH]c2c1	N#Cc1[c]c2[nH]c(CN)nc2cc1 + [H]	482
benzyl	N#Cc1ccc2nc(Cc3ccccc3)[nH]c2c1	N#Cc1[c]c2[nH]c(Cc3ccccc3)nc2cc1 + [H]	482
H	N#Cc1ccc2nc[nH]c2c1	N#Cc1[c]c2[nH]cnc2cc1 + [H]	482
phenyl	N#Cc1ccc2nc(-c3ccccc3)[nH]c2c1	N#Cc1[c]c2[nH]c(-c3ccccc3)nc2cc1 + [H]	482
hydroxymethyl	N#Cc1ccc2nc(CO)[nH]c2c1	N#Cc1[c]c2[nH]c(CO)nc2cc1 + [H]	482
methylthio	CSc1nc2ccc(C#N)cc2[nH]1	CSc1nc2ccc(C#N)[c]c2[nH]1 + [H]	482
ethynyl	C#Cc1nc2ccc(C#N)cc2[nH]1	C#Cc1nc2ccc(C#N)[c]c2[nH]1 + [H]	483
hydroxy	N#Cc1ccc2nc(O)[nH]c2c1	N#Cc1[c]c2[nH]c(O)nc2cc1 + [H]	483
acetamido	CC(=O)Nc1nc2ccc(C#N)cc2[nH]1	CC(=O)Nc1nc2ccc(C#N)[c]c2[nH]1 + [H]	483
acetoxy	CC(=O)Oc1nc2ccc(C#N)cc2[nH]1	CC(=O)Oc1nc2ccc(C#N)[c]c2[nH]1 + [H]	483
carbamoyl	N#Cc1ccc2nc(C(N)=O)[nH]c2c1	N#Cc1[c]c2[nH]c(C(N)=O)nc2cc1 + [H]	484
trifluoromethyl	N#Cc1ccc2nc(C(F)(F)F)[nH]c2c1	N#Cc1[c]c2[nH]c(C(F)(F)F)nc2cc1 + [H]	484
cyano	N#Cc1ccc2nc(C#N)[nH]c2c1	N#Cc1[c]c2[nH]c(C#N)nc2cc1 + [H]	485
methylsulfonyl	CS(=O)(=O)c1nc2ccc(C#N)cc2[nH]1	CS(=O)(=O)c1nc2ccc(C#N)[c]c2[nH]1 + [H]	485
nitro	N#Cc1ccc2nc([N+](=O)[O-])[nH]c2c1	N#Cc1[c]c2[nH]c([N+](=O)[O-])nc2cc1 + [H]	486